# Reaction energies, calculated (isolated molecules, 298.15 K, ±2 kJ/mol)

reaction: reaction enthalpy (kJ/mol) | ΔG (kJ/mol)
CC#CCPS + ClCl -> SPCC#CCCl + Cl: -103.4 | -98.8
CC#CCPS + ClCl -> CC#CC(Cl)PS + Cl: -105.3 | -103.8
CC#CCPS + [H][H] -> CC=CCPS: -157.6 | -117.6
CC#CCPS + C -> C#CCPS + CC: 29.4 | 30.6
O=CC1(Cl)CC1C=NO + [H][H] -> O=CC1(Cl)CC1CNO: -63.2 | -26.3
O=CC1(Cl)CC1C=NO + NO -> ON=CC1CC1(Cl)C=NO + O: -43.7 | -38.6
O=CC1(Cl)CC1C=NO + C -> C=NO + CC1CC1(Cl)C=O: 23.2 | 16.1
O=CC1(Cl)CC1C=NO + [H][H] -> O=CC(Cl)CCC=NO: -141.4 | -105.7
O=CC1(Cl)CC1C=NO -> O=CC1=C(C=NO)C1 + Cl: 150.5 | 103.0
O=CC1(Cl)CC1C=NO + C#N -> N#CC(O)C1(Cl)CC1C=NO: -49.9 | 0.9
O=CC1(Cl)CC1C=NO + ClCl -> O=CC1(Cl)CC1(Cl)C=NO + Cl: -96.4 | -90.3
O=CC1(Cl)CC1C=NO + [H][H] -> CC(Cl)(C=O)CC=NO: -154.0 | -118.1